## Computed molecules in contact (gas phase, best geometry found, against the relaxed molecules far apart, ±0.1 kcal/mol)

{"pair": "CCCN with CF", "energy_gained_on_contact_kcal_per_mol": 3.5, "closest_contact": "H···F 2.35 Å"}
{"pair": "CBr with CSSC", "energy_gained_on_contact_kcal_per_mol": 3.5, "closest_contact": "H···H 2.73 Å"}
{"pair": "C[C@@H](Cl)C1CC1 with C=O", "energy_gained_on_contact_kcal_per_mol": 4.0, "closest_contact": "H···O 2.46 Å"}
{"pair": "CP(C)CS with CSC", "energy_gained_on_contact_kcal_per_mol": 4.7, "closest_contact": "H···S 2.61 Å"}
{"pair": "C=CCCCO with N", "energy_gained_on_contact_kcal_per_mol": 6.2, "closest_contact": "H···N 1.95 Å"}
{"pair": "c1ccncc1 with c1cc[nH]c1", "energy_gained_on_contact_kcal_per_mol": 7.7, "closest_contact": "N···H 1.98 Å"}

18
CCCN and CF, energy gained on contact 3.5 kcal/mol
C 0.9822 1.6915 -1.7638
C 0.2380 1.5491 -0.4439
C 0.7136 0.3402 0.3509
N 0.0250 0.1032 1.6161
H 0.8218 0.8155 -2.3928
H 0.6517 2.5667 -2.3206
H 2.0556 1.7875 -1.5969
H 0.3717 2.4493 0.1618
H -0.8343 1.4485 -0.6274
H 1.7807 0.4401 0.5611
H 0.6013 -0.5548 -0.2651
H -0.9684 0.0101 1.4427
H 0.1401 0.9027 2.2252
C -1.2776 -2.7673 0.6369
F -1.9760 -1.6693 0.1462
H -0.8845 -3.3264 -0.2081
H -0.4737 -2.4029 1.2708
H -1.9673 -3.3837 1.2071

15
CBr and CSSC, energy gained on contact 3.5 kcal/mol
C 1.6835 -0.2836 -1.6857
Br 0.3248 0.8041 -2.5388
H 1.9839 -1.0443 -2.3950
H 1.2449 -0.7200 -0.7955
H 2.5114 0.3684 -1.4368
C -2.0902 -0.9717 0.1305
S -1.7481 -0.6338 1.8731
S 0.2757 -0.4689 1.9045
C 0.5343 1.2641 1.4550
H -3.1722 -1.0641 0.0464
H -1.7485 -0.1551 -0.4997
H -1.6218 -1.9042 -0.1717
H 1.6101 1.4340 1.4922
H 0.1728 1.4635 0.4491
H 0.0392 1.9115 2.1724

19
C[C@@H](Cl)C1CC1 and C=O, energy gained on contact 4.0 kcal/mol
C 0.2503 0.9105 -2.1043
C -0.0220 0.6277 -0.6434
Cl -0.1717 2.2086 0.2362
C -1.2598 -0.1788 -0.4218
C -1.1268 -1.6773 -0.4650
C -1.4022 -0.9770 0.8366
H -0.5863 1.4466 -2.5495
H 1.1512 1.5064 -2.2286
H 0.3764 -0.0361 -2.6303
H 0.8241 0.1347 -0.1692
H -2.1607 0.2475 -0.8431
H -0.1355 -2.0832 -0.6061
H -1.9223 -2.2412 -0.9268
H -2.3872 -1.0691 1.2665
H -0.5883 -0.9207 1.5443
C 2.2927 0.5398 2.4331
O 2.0648 -0.5003 1.8632
H 1.7755 1.4691 2.1580
H 3.0277 0.5926 3.2500